Tautomers (calculated, isolated molecules, 298.15 K, from a machine-learned potential, ±0.4 kcal/mol)

tautomer A: tautomer B | ΔH (A to B) (kcal/mol) | ΔG (A to B) (kcal/mol)
COC(C)(OC)C(=N)O: COC(C)(OC)C(N)=O | -12.3 | -12.7
CC(C)C1CC(CO)=C(O)O1: CC(C)C1CC(CO)C(=O)O1 | -25.2 | -24.2